**Bonds broken and formed (calculated, gas phase, 298.15 K, bond dissociation enthalpies in kcal/mol, ±0.6 kcal/mol)**

CC(CCCc1ccccc1)C(=O)O + chlorine (ClCl) -> ClCCCc1ccccc1 + CC(Cl)C(=O)O: ΔH -20.0 kcal/mol
  broken: C-C in CC(CCCc1ccccc1)C(=O)O 82.2, Cl-Cl in chlorine (ClCl) 57.8
  formed: C-Cl in ClCCCc1ccccc1 86.0, C-Cl in CC(Cl)C(=O)O 74.0

CC(CCCc1ccccc1)C(=O)OO + chlorine (ClCl) -> chlorobenzene (Clc1ccccc1) + CC(CCCCl)C(=O)OO: ΔH -21.5 kcal/mol
  broken: C-C in CC(CCCc1ccccc1)C(=O)OO 102.9, Cl-Cl in chlorine (ClCl) 57.8
  formed: C-Cl in chlorobenzene (Clc1ccccc1) 96.9, C-Cl in CC(CCCCl)C(=O)OO 85.3